A distorted molecule: calculated forces (kcal/mol/Å, ±0.2) and positions (Å); atoms in the order of the SMILES, hydrogens last

N#CCNC(=O)NCC#N:

Energy above the relaxed shape: 215.3 kcal/mol

{"atoms": ["N", "C", "C", "N", "C", "O", "N", "C", "C", "N", "H", "H", "H", "H", "H", "H"],
 "forces": [[-209.0, -190.0, -40.4], [219.1, 249.3, 36.5], [92.4, -10.2, -3.3], [-4.1, 3.5, 29.2], [-165.5, 7.3, 196.9], [164.3, -129.9, -58.1], [631.6, -168.6, 83.8], [-18.9, 2.4, -79.0], [-83.3, -127.7, -4.2], [86.9, 110.1, 19.1], [-64.2, -28.8, -18.7], [-10.5, -4.3, -77.1], [-15.2, 32.3, -2.6], [-615.7, 237.3, -115.5], [9.9, -8.6, -12.0], [-17.8, 25.9, 45.3]],
 "positions": [[2.761, 2.232, -2.005], [1.71, 1.315, -2.206], [0.472, 0.553, -2.313], [-0.338, 0.672, -1.203], [0.195, 0.059, -0.176], [0.773, -0.88, 0.074], [-0.702, 0.173, 1.218], [-0.389, -0.702, 2.351], [-1.295, -1.834, 2.171], [-2.059, -2.773, 1.996], [1.22, -0.306, -2.277], [-0.174, 0.887, -3.033], [-0.534, 1.595, -0.918], [-1.38, 0.447, 1.058], [0.643, -0.992, 2.351], [-0.508, -0.229, 3.258]]}